Computed electron affinities of radicals (isolated molecules, 298.15 K, ±2 kJ/mol)

| radical | anion | electron affinity (kJ/mol) |
| --- | --- | --- |
| O=C1[CH]C(F)CN1Cc1ccccc1 | O=C1[CH-]C(F)CN1Cc1ccccc1 | 219.8 |
| [O]CCNC[N+](=O)[O-] | O=[N+]([O-])CNCC[O-] | 235.1 |